## Tautomers (computed, gas phase, 298.15 K, ±0.6 kcal/mol)

tautomer A,tautomer B,ΔH (A to B) (kcal/mol),ΔG (A to B) (kcal/mol)
CN(C)C1CC(S)CCC1=O,CN(C)C1CC(S)CC=C1O,6.5,6.8
CN(C)C1CC(S)CCC1=O,CN(C)C1=C(O)CCC(S)C1,4.1,4.1
CN(C)C1CC([N+](=O)[O-])CCC1=O,CN(C)C1CC(=[N+]([O-])O)CC=C1O,17.3,17.5
CN(C)C1CC([N+](=O)[O-])CCC1=O,CN(C)C1=C(O)CCC([N+](=O)[O-])C1,3.3,3.1
CN(C)C1CC([N+](=O)[O-])CCC1=O,CN(C)C1CC(=[N+]([O-])O)CCC1=O,10.8,10.9
CN(C)C1CC([N+](=O)[O-])CCC1=O,CN(C)C1=C(O)CCC(=[N+]([O-])O)C1,15.0,14.6
CN(C)C1CC(c2ccccc2)CCC1=O,CN(C)C1=C(O)CCC(c2ccccc2)C1,4.2,3.9
CN(C)C1CC(c2ccccc2)CCC1=O,CN(C)C1CC(c2ccccc2)CC=C1O,6.5,6.7
CN(C)C1CCC(=O)C(C#N)C1,CN(C)C1CC=C(O)C(C#N)C1,9.5,9.5
CN(C)C1CCC(=O)C(C#N)C1,CN(C)C1CCC(O)=C(C#N)C1,2.1,2.0
CN(C)C1CCC(=O)C(C(=O)O)C1,CN(C)C1CCC(O)=C(C(=O)O)C1,-1.4,-1.4
CN(C)C1CCC(=O)C(C(=O)O)C1,CN(C)C1CC=C(O)C(=C(O)O)C1,27.3,26.6
CN(C)C1CCC(=O)C(C(=O)O)C1,CN(C)C1CC=C(O)C(C(=O)O)C1,10.6,10.3
CN(C)C1CCC(=O)C(C(C)(C)C)C1,CN(C)C1CC=C(O)C(C(C)(C)C)C1,11.0,11.2
CN(C)C1CCC(=O)C(C(C)(C)C)C1,CN(C)C1CCC(O)=C(C(C)(C)C)C1,11.7,11.4
CN(C)C1CCC(=O)C(C(F)(F)F)C1,CN(C)C1CCC(O)=C(C(F)(F)F)C1,6.3,6.4
CN(C)C1CCC(=O)C(C(F)(F)F)C1,CN(C)C1CC=C(O)C(C(F)(F)F)C1,8.8,9.0
CN(C)C1CCC(=O)C(C2CC2)C1,CN(C)C1CC=C(O)C(C2CC2)C1,10.4,10.5
CN(C)C1CCC(=O)C(C2CC2)C1,CN(C)C1CCC(O)=C(C2CC2)C1,8.0,8.0
CN(C)C1CCC(=O)C(C=O)C1,CN(C)C1CCC(=O)C(=CO)C1,-3.2,-2.2
CN(C)C1CCC(=O)C(C=O)C1,CN(C)C1CC=C(O)C(=CO)C1,11.4,11.8
CN(C)C1CCC(=O)C(C=O)C1,CN(C)C1CC=C(O)C(C=O)C1,9.5,9.5
CN(C)C1CCC(=O)C(C=O)C1,CN(C)C1CCC(O)=C(C=O)C1,-3.3,-2.3
CN(C)C1CCC(=O)C(CO)C1,CN(C)C1CCC(O)=C(CO)C1,10.0,9.6
CN(C)C1CCC(=O)C(CO)C1,CN(C)C1CC=C(O)C(CO)C1,11.9,11.6
CN(C)C1CCC(=O)C(Cl)C1,CN(C)C1CCC(O)=C(Cl)C1,5.1,4.9
CN(C)C1CCC(=O)C(Cl)C1,CN(C)C1CC=C(O)C(Cl)C1,8.0,8.0
CN(C)C1CCC(=O)C(F)C1,CN(C)C1CC=C(O)C(F)C1,7.7,7.6
CN(C)C1CCC(=O)C(F)C1,CN(C)C1CCC(O)=C(F)C1,7.2,6.9